Conformers, calculated (gas phase, atoms numbered as in the SMILES, hydrogens last, ±0.4 kJ/mol):

CN(C)[C@H]1O[C@H]1c1ccncc1

conformer	shape	ΔE (kJ/mol)
1	C1-N2-C4-O5 -156°; O5-C6-C7-C8 15°	0.0
2	C1-N2-C4-O5 81°; O5-C6-C7-C8 169°	9.3

CN(C)[C@H]1O[C@@H]1c1ccncc1

conformer	shape	ΔE (kJ/mol)
1	C1-N2-C4-O5 -48°; O5-C6-C7-C8 166°	0.0
2	C1-N2-C4-O5 -48°; O5-C6-C7-C8 165°	3.8
3	C1-N2-C4-O5 76°; O5-C6-C7-C8 164°	4.1

CO[C@]1(C#N)CCCO[C@@H](C(C)C)C1

conformer	shape	ΔE (kJ/mol)
1	C1-O2-C3-C4 -58°; O9-C10-C11-C12 -65°	0.0
2	C1-O2-C3-C4 -61°; O9-C10-C11-C12 177°	0.9
3	C1-O2-C3-C4 -59°; O9-C10-C11-C12 62°	1.4
4	C1-O2-C3-C4 -62°; O9-C10-C11-C12 57°	3.7
5	C1-O2-C3-C4 61°; O9-C10-C11-C12 -177°	6.0

N#Cc1ccc([C@H](CN)CC(N)=O)cc1

conformer	shape	ΔE (kJ/mol)
1	C5-C6-C7-C8 -126°; C6-C7-C8-N9 -175°; C7-C8-N9-H21 87°; C6-C7-C10-C11 68°; C7-C10-C11-N12 -117°	0.0
2	C5-C6-C7-C8 50°; C6-C7-C8-N9 172°; C7-C8-N9-H21 173°; C6-C7-C10-C11 -68°; C7-C10-C11-N12 147°	0.5
3	C5-C6-C7-C8 68°; C6-C7-C8-N9 -174°; C7-C8-N9-H21 -179°; C6-C7-C10-C11 -156°; C7-C10-C11-N12 -153°	0.6
4	C5-C6-C7-C8 -119°; C6-C7-C8-N9 -77°; C7-C8-N9-H21 159°; C6-C7-C10-C11 -178°; C7-C10-C11-N12 97°; hydrogen bond N9-H···O13 2.26 Å	0.6
5	C5-C6-C7-C8 50°; C6-C7-C8-N9 58°; C7-C8-N9-H21 -59°; C6-C7-C10-C11 -65°; C7-C10-C11-N12 138°	1.2

N#Cc1cncc(CCC[C@H]2CCCOC2)n1

conformer	shape	ΔE (kJ/mol)
1	C6-C7-C8-C9 -116°; C7-C8-C9-C10 63°; C8-C9-C10-C11 175°; C9-C10-C11-C12 64°; C10 on C11 equatorial	0.0
2	C6-C7-C8-C9 -117°; C7-C8-C9-C10 65°; C8-C9-C10-C11 -178°; C9-C10-C11-C12 173°; C10 on C11 equatorial	1.4
3	C6-C7-C8-C9 -80°; C7-C8-C9-C10 -58°; C8-C9-C10-C11 -57°; C9-C10-C11-C12 177°; C10 on C11 equatorial	1.4
4	C6-C7-C8-C9 -104°; C7-C8-C9-C10 -177°; C8-C9-C10-C11 -173°; C9-C10-C11-C12 176°; C10 on C11 equatorial	1.8
5	C6-C7-C8-C9 96°; C7-C8-C9-C10 175°; C8-C9-C10-C11 57°; C9-C10-C11-C12 57°; C10 on C11 equatorial	2.2

C#CC(=S)CC(C)C

conformer	shape	ΔE (kJ/mol)
1	C2-C3-C5-C6 -61°; C3-C5-C6-C7 -61°	0.0
2	C2-C3-C5-C6 -99°; C3-C5-C6-C7 61°	2.9
3	C2-C3-C5-C6 -84°; C3-C5-C6-C7 -62°	6.8